**Bonds broken and formed, computed (gas phase, 298.15 K, bond dissociation enthalpies in kcal/mol, ±0.5 kcal/mol)**

Clc1coc(Br)n1 + methane (C) → Cc1coc(Br)n1 + hydrogen chloride (Cl)
Broken: C-Cl in Clc1coc(Br)n1 100.0, C-H in methane (C) 104.7
Formed: C-C in Cc1coc(Br)n1 112.4, Cl-H in hydrogen chloride (Cl) 103.0
ΔH = 204.7 - 215.4 = -10.7 kcal/mol